Deprotonation enthalpies (calculated, gas phase, 298.15 K, ±0.02 eV)

Oc1cnco1:

ion formed,atom,deprotonation enthalpy (eV)
[O-]c1cnco1,O,14.455

C#CCC=CP(=O)(O)O:

ion formed,atom,deprotonation enthalpy (eV)
C#CCC=CP(=O)([O-])O,O,14.268
[C-]#CCC=CP(=O)(O)O,C,15.671